Heats of reaction (calculated, gas phase, 298.15 K, machine-learned potential, ±0.7 kcal/mol)

reaction: type; reaction enthalpy (kcal/mol); ΔG (kcal/mol); log10 K
C=CCNC(=O)NCC(C)C + hydrogen chloride (Cl) -> CC(C)CNC(=O)NCCCCl: addition of hydrogen chloride to the C=C bond; -16.2; -5.2; 3.8
C=CCNC(=O)NCC(C)C + 1,3-butadiene (C=CC=C) -> CC(C)CNC(=O)NCC1CC=CCC1: Diels-Alder reaction with 1,3-butadiene; -40.0; -24.9; 18.3
NCCCCCC(=O)O -> CCCCCN + carbon dioxide (O=C=O): loss of carbon dioxide; -6.3; -16.9; 12.4
NCCCCCC(=O)O + chlorine (ClCl) -> NC(Cl)CCCCC(=O)O + hydrogen chloride (Cl): chlorination of a saturated carbon; -35.8; -34.3; 25.1
COc1ccc(C2CCC([Si](C)(C)C)CC2)cc1 + nitric acid (O[N+](=O)[O-]) -> COc1ccc(C2CCC([Si](C)(C)C)CC2)c([N+](=O)[O-])c1 + water (O): nitration of the aromatic ring with nitric acid; -28.4; -26.6; 19.5
COc1ccc(C2CCC([Si](C)(C)C)CC2)cc1 + chlorine (ClCl) -> COc1ccc(C2CCC([Si](C)(C)CCl)CC2)cc1 + hydrogen chloride (Cl): chlorination of a saturated carbon; -24.9; -24.2; 17.7